**Enthalpies of isomers of C17H28N4O (calculated, gas phase, 298.15 K, ±0.3 kcal/mol)**

| isomer | enthalpy above the lowest of these (kcal/mol) |
| --- | --- |
| CC(C)(c1cccc(CN)n1)N1CN[C@@]2(C)C[C@@H](O)C[C@@H]2C1 | 6.4 |
| CC(C)(c1cccc(CN)n1)N1CN[C@@]2(C)C[C@H](O)C[C@@H]2C1 | 6.3 |
| CC(C)(c1cccc(CN)n1)N1CN[C@@]2(C)C[C@H](O)C[C@H]2C1 | 2.5 |
| CC(C)(c1cccc(CN)n1)N1CN[C@@]2(C)C[C@@H](O)C[C@H]2C1 | 0.0 |